Computed deprotonation enthalpies (isolated molecules, 298.15 K, from a machine-learned potential, ±2 kJ/mol)

CCC(=O)C=CCO:

ion formed: atom; deprotonation enthalpy (kJ/mol)
- CCC(=O)C=CC[O-]: O; 1524

c1n[nH]c(CCCN2CCC3CCCCC3C2)n1:

- c1n[n-]c(CCCN2CCC3CCCCC3C2)n1: N; 1445

C#CCC(N)OC:

- [C-]#CCC(N)OC: C; 1569
- C#CCC([NH-])OC: N; 1594

CCCNS(=O)(=O)c1cccc(F)c1:

- CCC[N-]S(=O)(=O)c1cccc(F)c1: N; 1421

CP(C)C(CC=O)CCO:

- CP(C)C([CH-]C=O)CCO: C; 1443
- CP(C)C(CC=O)CC[O-]: O; 1538

C[Si](C)(C)C(CO)Cc1snnc1F:

- C[Si](C)(C)C(C[O-])Cc1snnc1F: O; 1468

NC(=O)c1cccc(C2CC2)n1:

- [NH-]C(=O)c1cccc(C2CC2)n1: N; 1514

CN(C)CC(=O)Nc1cccc(C=O)c1:

- CN(C)CC(=O)[N-]c1cccc(C=O)c1: N; 1437
- CN(C)[CH-]C(=O)Nc1cccc(C=O)c1: C; 1509